Geometry, computed (isolated molecules, Å, at the energy minimum)

30
C11H14N2OS2
H -2.343 -4.766 -1.118
H -1.740 0.578 0.773
H 1.755 0.832 1.986
H -0.328 -5.073 0.349
H 1.273 3.300 0.506
H -3.192 -2.461 -1.479
C -0.706 -1.727 0.451
C -0.140 -2.979 0.728
C -0.167 1.097 -0.617
H 2.570 2.650 -1.987
H -0.354 0.293 -1.327
N 1.302 1.728 1.852
O -0.106 -0.662 1.026
H -0.428 1.099 2.834
C -0.139 1.534 1.878
C 1.314 1.479 -0.641
S 0.400 3.593 -2.057
H 2.801 2.434 0.588
H -0.619 2.510 1.788
C 1.718 2.306 0.582
C -0.652 0.643 0.760
H 1.438 1.551 -2.804
C 1.572 2.213 -1.950
C -2.326 -2.642 -0.857
S -1.171 2.522 -1.185
C -1.853 -3.923 -0.655
C -0.731 -4.088 0.161
H 0.724 -3.046 1.370
N -1.764 -1.547 -0.316
H 1.892 0.549 -0.641
SMILES: c1ccc(O[C@H]2CNC[C@@H]3CSS[C@@H]32)nc1

30
C14H13N2P
H 3.560 -2.805 -0.633
C -2.117 0.240 2.498
H -1.485 -0.439 -1.251
C 2.452 -1.222 -1.253
C 1.136 1.249 -0.906
H 1.224 0.780 1.192
H -2.138 3.077 -0.405
C 1.477 0.785 -2.180
C -2.144 -2.169 2.945
C -1.672 -0.248 -0.203
C -2.021 -1.073 2.030
H -2.054 2.313 1.977
H -1.815 1.937 -1.704
C -1.536 2.211 -0.686
N 3.042 -2.469 -1.427
C -1.758 1.070 0.251
C -1.985 1.296 1.611
H 3.559 -2.577 -2.283
H 2.385 -1.358 0.890
C 1.480 0.454 0.192
C 2.113 -0.435 -2.357
H 2.358 -0.779 -3.354
C -1.802 -1.315 0.673
N -2.239 -3.053 3.688
H -1.726 -2.332 0.316
H 1.243 1.389 -3.048
C 2.133 -0.757 0.026
H 0.395 2.990 0.623
P 0.233 2.818 -0.770
H -2.296 0.421 3.548
SMILES: N#Cc1ccc(C[P@H]c2ccc(N)cc2)cc1

41
C11H19N5O6
H 1.441 -0.205 -0.752
C -2.935 -1.238 -1.203
C 2.103 1.590 1.172
H 2.601 -2.414 1.770
H 2.445 -2.968 0.095
H -1.560 3.923 -1.433
N 0.713 -1.134 4.568
C -0.905 2.011 -0.685
H -2.468 -1.720 -3.107
O -0.907 0.688 -1.201
H -3.410 -0.409 -0.674
N 0.059 0.502 3.188
C -1.610 -1.552 -0.511
H 0.419 -1.419 -2.524
O 0.819 1.853 0.966
H -0.793 2.887 -2.647
C 2.375 -2.101 0.754
H 0.494 3.556 -0.133
N 1.746 -0.714 3.987
H 1.139 -2.768 -1.618
H -1.552 2.052 0.198
H 1.217 2.213 -1.041
C 0.422 -1.951 -1.566
C 0.481 2.478 -0.285
O 1.071 -1.555 0.773
N 2.289 0.926 2.372
H -3.589 -2.102 -1.084
O -0.859 -2.491 -1.289
H -1.816 -2.019 0.456
H -2.432 2.533 -2.093
C 0.701 -0.954 -0.453
O -0.364 -0.423 4.108
H -0.815 0.025 0.761
H -2.217 -0.157 -2.754
H 3.105 -1.352 0.430
C -0.690 -0.352 -0.254
O 3.024 1.870 0.448
C 1.340 0.290 3.131
H 3.236 0.628 2.533
N -2.861 -0.924 -2.621
C -1.456 2.897 -1.782
SMILES: CO[C@H]1CO[C@H](CN)[C@@H]1O[C@H](C)COC(=O)Nc1nnon1

41
C11H19N5O6
O 1.701 0.181 0.672
O 3.866 -0.422 0.410
C 3.102 -2.927 1.426
O -2.449 2.542 -0.105
H 2.319 0.926 -1.151
N 4.379 -2.906 1.953
C -2.443 3.089 1.198
H -0.021 -1.511 -1.563
O 3.796 -4.906 1.430
H -2.376 -1.457 0.323
H -0.426 3.412 -1.605
H -3.251 0.832 0.708
O -0.343 0.834 -0.949
C -1.809 -1.005 -0.505
C 0.508 1.867 -0.461
H -0.931 -3.204 0.656
C -1.281 0.337 -0.019
N -0.201 -2.742 0.126
H -1.338 -2.682 -1.692
C 2.745 -0.655 0.767
C 0.564 2.981 -1.482
H 2.556 2.019 0.226
N 2.283 -1.831 1.334
C -2.586 1.146 -0.107
C 1.884 1.286 -0.219
H 1.299 -2.042 1.114
H -2.304 4.161 1.094
H 0.115 2.246 0.485
N 2.731 -4.129 1.094
H 1.257 3.761 -1.166
H 0.898 2.587 -2.441
O -2.708 -0.689 -1.569
H -4.215 0.714 -1.501
C -3.129 0.668 -1.445
H -0.852 0.271 0.981
H -2.694 1.269 -2.244
H -3.391 2.895 1.707
C -0.805 -2.020 -1.005
N 4.794 -4.089 1.947
H -1.631 2.681 1.807
H 0.388 -3.489 -0.226
SMILES: CO[C@H]1CO[C@@H](CN)[C@H]1O[C@H](C)COC(=O)Nc1nnon1